A distorted molecule, computed positions (Å) and forces (eV/Å, ±0.009). Atoms in the order of the SMILES, hydrogens last

**CC(=O)O[C@H]1COO1**

Energy above the relaxed shape: 1.48 eV

atom x y z Fx Fy Fz
C1 -1.41 1.72 -1.18 -0.79 -2.59 -1.91
C2 -0.95 0.23 -0.98 -0.78 1.93 1.35
O3 -1.44 -0.74 -1.47 0.91 0.49 0.19
O4 0.01 0.21 0.07 -1.78 2.90 -2.91
C5 0.54 -0.96 0.30 5.21 -3.57 0.97
C6 1.82 -0.88 1.26 -4.92 6.10 1.77
O7 0.91 -1.32 2.41 -0.10 0.17 -2.62
O8 -0.15 -1.62 1.29 -0.65 -1.45 2.12
H9 -0.65 2.36 -1.56 0.45 0.14 -0.28
H10 -2.30 1.64 -1.85 0.95 0.22 0.16
H11 -1.80 2.13 -0.30 -0.20 0.38 1.75
H12 0.78 -1.63 -0.61 -1.02 1.07 0.97
H13 2.59 -1.49 1.24 3.38 -2.90 -0.77
H14 2.15 0.27 1.50 -0.66 -2.88 -0.79